**Geometry, calculated (isolated molecules, Å, at the energy minimum)**

27
C8H16O3
H -0.5036 -2.3743 2.5171
H 2.7225 2.5988 -1.2375
O 1.0640 3.7323 -1.3464
H -1.8605 -2.2352 1.3765
H -0.3782 0.5958 -1.5551
C -0.3242 1.0880 -0.5812
C 1.1160 1.5062 -0.3165
H 1.1908 1.9793 0.6640
H -0.7745 -4.1263 0.1644
H 1.7433 0.6112 -0.3042
H 0.8045 -3.6324 0.7995
O -1.1869 2.2238 -0.6796
C -0.0167 -2.1102 -0.5401
O -0.9828 0.9010 1.6687
H 1.5194 1.9899 -2.3721
H 0.8703 -0.9045 1.0558
C -0.1168 -1.1320 0.6526
H 0.8771 -2.0723 -1.1591
C 1.6542 2.4485 -1.3840
H -1.3856 2.4769 0.2291
C -0.9021 0.1408 0.4606
H -1.4911 0.4003 2.3093
H 0.1129 3.5850 -1.2986
H -1.9157 -0.1159 0.1277
C -0.1667 -3.2757 0.4616
C -0.7730 -2.2725 1.4681
H -0.8965 -2.0266 -1.1803

Structure: OCC[C@H](O)[C@H](O)C1CCC1

27
C8H16O3
H 0.7898 1.8077 -3.7799
C 1.4896 0.2684 -2.2679
H -0.5570 1.8710 -1.6790
H 2.1679 -0.5160 -2.5923
H -0.0632 -1.1477 -1.6774
C -0.9790 -0.2945 0.7552
H 2.0626 1.0463 -1.7619
C -0.5636 0.9113 -2.1992
H -0.5117 -0.1050 4.2147
C 0.2647 -0.1380 -1.4221
O 1.3822 -0.8546 0.5937
H 1.0086 -1.7430 0.5959
H -0.0987 -1.4430 3.1488
H 0.2586 0.1430 -4.0735
C -0.1442 -0.3514 3.2197
H -2.1418 -0.0597 2.5188
C 0.5148 0.8696 -3.3046
H -1.0638 1.2858 2.1950
H -1.5870 0.6599 -2.4690
H -1.7528 0.1978 0.1558
O 1.1443 0.2166 3.1235
C 0.3597 -0.0021 0.0797
O -1.1337 -1.7124 0.6554
H 1.5442 -0.1517 2.3248
H 0.6661 1.0160 0.3302
C -1.1270 0.1952 2.1922
H -1.9297 -1.9694 1.1233

Structure: OCC[C@H](O)[C@@H](O)C1CCC1